**Reaction energies (calculated, gas phase, 298.15 K, ±0.9 kcal/mol)**

reaction	ΔH (kcal/mol)	Gibbs energy of reaction (kcal/mol)
CP(C)C(C=O)C=COc1ccccc1 + ClCl → CP(CCl)C(C=O)C=COc1ccccc1 + Cl	-25.6	-24.7
CP(C)C(C=O)C=COc1ccccc1 + [H][H] → CP(C)C(C=COc1ccccc1)CO	-14.9	-6.6
CP(C)C(C=O)C=COc1ccccc1 + C=CC=C → CP(C)C(C=O)C1CC=CCC1Oc1ccccc1	-37.8	-22.2
CP(C)C(C=O)C=COc1ccccc1 + ClCl → CP(C)C(C=O)C=COc1ccc(Cl)cc1 + Cl	-28.6	-28.1
CP(C)C(C=O)C=COc1ccccc1 + ClCl → CP(C)C(C=O)C=COc1ccccc1Cl + Cl	-27.9	-27.2
CP(C)C(C=O)C=COc1ccccc1 + Br → CP(C)C(C=O)CC(Br)Oc1ccccc1	-16.0	-5.0
CP(C)C(C=O)C=COc1ccccc1 + NO → CP(C)C(C=COc1ccccc1)C=NO + O	-9.8	-8.4
CP(C)C(C=O)C=COc1ccccc1 + CO → COC(O)C(C=COc1ccccc1)P(C)C	-10.3	2.6